Enthalpies of homolysis, computed (gas phase, 298.15 K, ±1.9 kJ/mol)

COC(O)CC1CO1

bond: radicals formed, enthalpy of homolysis (kJ/mol)
O-H: COC([O])CC1CO1 + hydrogen atom ([H]), 448
C-H: COC(O)CC1[CH]O1 + hydrogen atom ([H]), 436
C-H: COC(O)C[C]1CO1 + hydrogen atom ([H]), 428
C-O: CO[CH]CC1CO1 + hydroxyl radical ([OH]), 422
C-H: COC(O)[CH]C1CO1 + hydrogen atom ([H]), 414
C-C: [CH2]C(O)OC + [CH]1CO1, 414
C-H: [CH2]OC(O)CC1CO1 + hydrogen atom ([H]), 406
C-H: CO[C](O)CC1CO1 + hydrogen atom ([H]), 404
C-O: methoxy radical (C[O]) + O[CH]CC1CO1, 373
C-C: CO[CH]O + [CH2]C1CO1, 371
C-O: methyl radical ([CH3]) + [O]C(O)CC1CO1, 357

Cc1ccc(Cl)nc1

C-H: Cc1c[c]c(Cl)nc1 + hydrogen atom ([H]), 478
C-H: Cc1[c]cc(Cl)nc1 + hydrogen atom ([H]), 469
C-H: Cc1[c]nc(Cl)cc1 + hydrogen atom ([H]), 452
C-C: methyl radical ([CH3]) + Clc1cc[c]cn1, 439
C-Cl: Cc1cc[c]nc1 + chlorine atom ([Cl]), 389
C-H: [CH2]c1ccc(Cl)nc1 + hydrogen atom ([H]), 376

COCC(=O)N(C)COC

C-H: [CH2]OCN(C)C(=O)COC + hydrogen atom ([H]), 406
C-H: [CH2]OCC(=O)N(C)COC + hydrogen atom ([H]), 403
C-H: CO[CH]N(C)C(=O)COC + hydrogen atom ([H]), 393
C-H: [CH2]N(COC)C(=O)COC + hydrogen atom ([H]), 393
C-N: COC[C]=O + C[N]COC, 382
C-N: COC[N]C(=O)COC + methyl radical ([CH3]), 381
C-N: C[N]C(=O)COC + [CH2]OC, 378
C-H: CO[CH]C(=O)N(C)COC + hydrogen atom ([H]), 374
C-O: methyl radical ([CH3]) + COCN(C)C(=O)C[O], 351
C-O: COCC(=O)N(C)C[O] + methyl radical ([CH3]), 350
C-O: [CH2]N(C)C(=O)COC + methoxy radical (C[O]), 342
C-O: methoxy radical (C[O]) + [CH2]C(=O)N(C)COC, 335
C-C: [CH2]OC + COCN(C)[C]=O, 333

C=CCCCOS(C)(=O)=O

C-H: [CH]=CCCCOS(C)(=O)=O + hydrogen atom ([H]), 466
C-H: C=[C]CCCOS(C)(=O)=O + hydrogen atom ([H]), 451
C-H: [CH2]S(=O)(=O)OCCCC=C + hydrogen atom ([H]), 440
C-C: vinyl radical ([CH]=C) + [CH2]CCOS(C)(=O)=O, 423
C-H: C=CCC[CH]OS(C)(=O)=O + hydrogen atom ([H]), 420
C-H: C=CC[CH]COS(C)(=O)=O + hydrogen atom ([H]), 419
C-C: [CH2]CC=C + [CH2]OS(C)(=O)=O, 383
C-O: [CH2]CCC=C + CS([O])(=O)=O, 373
C-H: C=C[CH]CCOS(C)(=O)=O + hydrogen atom ([H]), 359
O-S: C=CCCC[O] + C[S](=O)=O, 343
C-S: C=CCCCO[S](=O)=O + methyl radical ([CH3]), 327
C-C: allyl radical ([CH2]C=C) + [CH2]COS(C)(=O)=O, 321

C#CCC=COC

C-H: [C]#CCC=COC + hydrogen atom ([H]), 558
C-H: C#CC[C]=COC + hydrogen atom ([H]), 465
C-H: C#CCC=[C]OC + hydrogen atom ([H]), 459
C-C: [C]#C + [CH2]C=COC, 457
C-O: [CH]=CCC#C + methoxy radical (C[O]), 422
C-H: C#CCC=CO[CH2] + hydrogen atom ([H]), 411
C-C: C#C[CH2] + [CH]=COC, 375
C-H: C#C[CH]C=COC + hydrogen atom ([H]), 326
C-O: C#CCC=C[O] + methyl radical ([CH3]), 255

NC(=S)CCF

C-F: [CH2]CC(N)=S + fluorine atom ([F]), 476
C-H: NC(=S)C[CH]F + hydrogen atom ([H]), 419
C-N: amino radical ([NH2]) + FCC[C]=S, 418
N-H: [NH]C(=S)CCF + hydrogen atom ([H]), 407
C-H: NC(=S)[CH]CF + hydrogen atom ([H]), 381
C-C: N[C]=S + [CH2]CF, 361
C-C: [CH2]C(N)=S + [CH2]F, 347

O=C(NC[N+](=O)[O-])OCS

N-H: O=C([N]C[N+](=O)[O-])OCS + hydrogen atom ([H]), 470
C-N: O=[C]OCS + [NH]C[N+](=O)[O-], 428
C-O: O=[C]NC[N+](=O)[O-] + [O]CS, 426
C-H: O=C(NC[N+](=O)[O-])O[CH]S + hydrogen atom ([H]), 410
C-N: [NH]C(=O)OCS + [CH2][N+](=O)[O-], 410
C-H: O=C(N[CH][N+](=O)[O-])OCS + hydrogen atom ([H]), 373
S-H: O=C(NC[N+](=O)[O-])OC[S] + hydrogen atom ([H]), 368
C-O: [O]C(=O)NC[N+](=O)[O-] + [CH2]S, 360
C-S: [CH2]OC(=O)NC[N+](=O)[O-] + sulfanyl radical ([SH]), 315
C-N: [CH2]NC(=O)OCS + O=[N+][O-], 233